## Calculated effects of one substituent (isolated molecules, 298.15 K, machine-learned potential, ±2 kJ/mol)

### Bond dissociation enthalpy

substituent: molecule; product; bond dissociation enthalpy (kJ/mol)
- H: O=C(O)CCCCO; [CH2]CC(=O)O + [CH2]CO; 382.8
- phenyl: O=C(O)CCC(CO)c1ccccc1; [CH2]CC(=O)O + OC[CH]c1ccccc1; 333.0
- methyl: CC(CO)CCC(=O)O; C[CH]CO + [CH2]CC(=O)O; 376.0
- 4-pyridyl: O=C(O)CCC(CO)c1ccncc1; [CH2]CC(=O)O + OC[CH]c1ccncc1; 336.5
- phenoxy: O=C(O)CCC(CO)Oc1ccccc1; [CH2]CC(=O)O + OC[CH]Oc1ccccc1; 369.1
- propargyl: C#CCC(CO)CCC(=O)O; C#CC[CH]CO + [CH2]CC(=O)O; 381.9
- cyano: N#CC(CO)CCC(=O)O; N#C[CH]CO + [CH2]CC(=O)O; 359.2

- dimethylphosphino: COCCC(=O)OCP(C)C; COCCC([O])=O + [CH2]P(C)C; 350.9
- 4-aminophenyl: COCCC(=O)OCc1ccc(N)cc1; COCCC([O])=O + [CH2]c1ccc(N)cc1; 319.7
- cyano: COCCC(=O)OCC#N; COCCC([O])=O + [CH2]C#N; 322.1
- isopropenyl: C=C(C)COC(=O)CCOC; [CH2]C(=C)C + COCCC([O])=O; 317.5
- H: COCCC(=O)OC; COCCC([O])=O + [CH3]; 367.2
- bromo: COCCC(=O)OCBr; COCCC([O])=O + [CH2]Br; 364.4
- dihydroxyboryl: COCCC(=O)OCB(O)O; COCCC([O])=O + [CH2]B(O)O; 364.9
- 4-(trifluoromethyl)phenyl: COCCC(=O)OCc1ccc(C(F)(F)F)cc1; COCCC([O])=O + [CH2]c1ccc(C(F)(F)F)cc1; 320.3

### Deprotonation enthalpy

substituent: molecule; product; deprotonation enthalpy (kJ/mol)
- acetyl: CC(=O)c1ccc2c([N+](=O)[O-])c[nH]c2c1; CC(=O)c1ccc2c([N+](=O)[O-])c[n-]c2c1; 1344.2
- cyclopropyl: O=[N+]([O-])c1c[nH]c2cc(C3CC3)ccc12; O=[N+]([O-])c1c[n-]c2cc(C3CC3)ccc12; 1373.7
- carbamoyl: NC(=O)c1ccc2c([N+](=O)[O-])c[nH]c2c1; NC(=O)c1ccc2c([N+](=O)[O-])c[n-]c2c1; 1348.1
- methylthio: CSc1ccc2c([N+](=O)[O-])c[nH]c2c1; CSc1ccc2c([N+](=O)[O-])c[n-]c2c1; 1356.1
- hydroxy: O=[N+]([O-])c1c[nH]c2cc(O)ccc12; O=[N+]([O-])c1c[n-]c2cc(O)ccc12; 1371.3
- H: O=[N+]([O-])c1c[nH]c2ccccc12; O=[N+]([O-])c1c[n-]c2ccccc12; 1370.9
- hydroxymethyl: O=[N+]([O-])c1c[nH]c2cc(CO)ccc12; O=[N+]([O-])c1c[n-]c2cc(CO)ccc12; 1358.8
- bromo: O=[N+]([O-])c1c[nH]c2cc(Br)ccc12; O=[N+]([O-])c1c[n-]c2cc(Br)ccc12; 1347.8